**Deprotonation enthalpies, calculated (gas phase, 298.15 K, machine-learned potential, ±0.5 kcal/mol)**

NC(=O)C(=O)CC(=O)O

ion formed: atom | deprotonation enthalpy (kcal/mol)
NC(=O)C(=O)[CH-]C(=O)O: C | 320.8
NC(=O)C(=O)CC(=O)[O-]: O | 327.0
[NH-]C(=O)C(=O)CC(=O)O: N | 331.4

NCC(=O)C(=O)F

N[CH-]C(=O)C(=O)F: C | 340.4
[NH-]CC(=O)C(=O)F: N | 364.5